## Calculated reaction thermochemistry (gas phase, 298.15 K, ±3 kJ/mol)

| reaction | reaction enthalpy (kJ/mol) |
| --- | --- |
| CC(=O)CC(=O)Br + hydroxylamine (NO) -> CC(CC(=O)Br)=NO + water (O) | -53 |
| CC(=O)CC(=O)Br + methane (C) -> acetaldehyde (CC=O) + CCC(=O)Br | 22 |
| CC(=O)CC(=O)Br + chlorine (ClCl) -> O=C(Br)CC(=O)CCl + hydrogen chloride (Cl) | -105 |
| CC(=O)CC(=O)Br + water (O) -> CC(O)(O)CC(=O)Br | -36 |
| CC(=O)CC(=O)Br + chlorine (ClCl) -> CC(=O)C(Cl)C(=O)Br + hydrogen chloride (Cl) | -95 |
| CC(=O)CC(=O)Br + hydrogen ([H][H]) -> CC(O)CC(=O)Br | -72 |
| CC(=O)CC(=O)Br + hydrogen chloride (Cl) -> CC(=O)CC(=O)Cl + hydrogen bromide (Br) | 4 |
| CC(=O)CC(=O)Br + hydrogen cyanide (C#N) -> CC(O)(C#N)CC(=O)Br | -52 |
| CC(=O)CC(=O)C1CC1 + methylamine (CN) -> CN=C(C)CC(=O)C1CC1 + water (O) | -4 |
| CC(=O)CC(=O)C1CC1 + hydrogen ([H][H]) -> CC(=O)CC(=O)C(C)C | -146 |
| CC(=O)CC(=O)C1CC1 + methylamine (CN) -> CN=C(CC(C)=O)C1CC1 + water (O) | 6 |
| CC(=O)CC(=O)C1CC1 + chlorine (ClCl) -> CC(=O)C(Cl)C(=O)C1CC1 + hydrogen chloride (Cl) | -106 |
| CC(=O)CC(=O)C1CC1 + hydrogen cyanide (C#N) -> CC(O)(C#N)CC(=O)C1CC1 | -57 |
| CC(=O)CC(=O)C1CC1 + methane (C) -> acetaldehyde (CC=O) + CCC(=O)C1CC1 | 33 |
| CC(=O)CC(=O)C1CC1 + hydroxylamine (NO) -> CC(CC(=O)C1CC1)=NO + water (O) | -48 |
| CC(=O)CC(=O)C1CC1 + hydrogen ([H][H]) -> CC(=O)CC(O)C1CC1 | -60 |
| CC(=O)CC(=O)Cl + water (O) -> CC(O)(O)CC(=O)Cl | -37 |
| CC(=O)CC(=O)Cl + methylamine (CN) -> CN=C(C)CC(=O)Cl + water (O) | -10 |
| CC(=O)CC(=O)Cl + methane (C) -> 2-butanone (CCC(C)=O) + O=CCl | 30 |
| CC(=O)CC(=O)Cl + methane (C) -> ethane (CC) + O=CCC(=O)Cl | 44 |
| CC(=O)CC(=O)Cl + chlorine (ClCl) -> O=C(Cl)CC(=O)CCl + hydrogen chloride (Cl) | -105 |
| CC(=O)CC(=O)Cl + chlorine (ClCl) -> CC(=O)C(Cl)C(=O)Cl + hydrogen chloride (Cl) | -96 |
| CC(=O)CC(=O)Cl + hydrogen cyanide (C#N) -> CC(O)(C#N)CC(=O)Cl | -53 |
| CC(=O)CC(=O)Cl + methanol (CO) -> COC(C)(O)CC(=O)Cl | -46 |
| CC(=O)CC(=O)N(C)C + chlorine (ClCl) -> CC(=O)C(Cl)C(=O)N(C)C + hydrogen chloride (Cl) | -103 |
| CC(=O)CC(=O)N(C)C + hydrogen ([H][H]) -> CC(O)CC(=O)N(C)C | -72 |
| CC(=O)CC(=O)N(C)C + methylamine (CN) -> CN=C(C)CC(=O)N(C)C + water (O) | -4 |
| CC(=O)CC(=O)N(C)C + hydroxylamine (NO) -> CC(CC(=O)N(C)C)=NO + water (O) | -46 |
| CC(=O)CC(=O)N(C)C + hydrogen cyanide (C#N) -> CN(C)C(=O)CC(C)(O)C#N | -57 |
| CC(=O)CC(=O)N(C)C + water (O) -> CC(=O)CC(=O)O + dimethylamine (CNC) | 33 |
| CC(=O)CC(=O)N(C)C + chlorine (ClCl) -> CC(=O)CC(=O)N(C)CCl + hydrogen chloride (Cl) | -130 |
| CC(=O)CC(=O)N(C)C + methane (C) -> 2-butanone (CCC(C)=O) + N,N-dimethylformamide (CN(C)C=O) | 23 |
| CC(=O)CC(=O)[N+](=O)[O-] + chlorine (ClCl) -> O=C(CCl)CC(=O)[N+](=O)[O-] + hydrogen chloride (Cl) | -102 |
| CC(=O)CC(=O)[N+](=O)[O-] + water (O) -> CC(=O)CC(=O)O + O=[NH+][O-] | -41 |
| CC(=O)CC(=O)[N+](=O)[O-] + hydrogen ([H][H]) -> CC(O)CC(=O)[N+](=O)[O-] | -69 |
| CC(=O)CC(=O)[N+](=O)[O-] + methane (C) -> acetaldehyde (CC=O) + CCC(=O)[N+](=O)[O-] | 28 |
| CC(=O)CC(=O)[N+](=O)[O-] + hydroxylamine (NO) -> CC(CC(=O)[N+](=O)[O-])=NO + water (O) | -51 |
| CC(=O)CC(=O)[N+](=O)[O-] + methanol (CO) -> COC(C)(O)CC(=O)[N+](=O)[O-] | -44 |
| CC(=O)CC(=O)[N+](=O)[O-] + chlorine (ClCl) -> CC(=O)C(Cl)C(=O)[N+](=O)[O-] + hydrogen chloride (Cl) | -93 |
| CC(=O)CC(=O)[N+](=O)[O-] + water (O) -> CC(O)(O)CC(=O)[N+](=O)[O-] | -29 |
| CC(C)C(=O)CC=O + hydrogen cyanide (C#N) -> CC(C)C(O)(C#N)CC=O | -54 |
| CC(C)C(=O)CC=O + hydrogen ([H][H]) -> CC(C)C(=O)CCO | -84 |
| CC(C)C(=O)CC=O + hydrogen cyanide (C#N) -> CC(C)C(=O)CC(O)C#N | -68 |
| CC(C)C(=O)CC=O + water (O) -> CC(C)C(O)(O)CC=O | -30 |
| CC(C)C(=O)CC=O + methanol (CO) -> COC(O)CC(=O)C(C)C | -64 |
| CC(C)C(=O)CC=O + hydrogen ([H][H]) -> CC(C)C(O)CC=O | -71 |
| CC(C)C(=O)CC=O + methanol (CO) -> COC(O)(CC=O)C(C)C | -45 |
| CC(C)C(=O)CC=O + methane (C) -> CC(=O)CC=O + propane (CCC) | 18 |
| CCC(=O)CC(N)=O + hydroxylamine (NO) -> CCC(CC(N)=O)=NO + water (O) | -46 |
| CCC(=O)CC(N)=O + hydrogen ([H][H]) -> CCC(O)CC(N)=O | -65 |
| CCC(=O)CC(N)=O + chlorine (ClCl) -> CCC(=O)C(Cl)C(N)=O + hydrogen chloride (Cl) | -102 |
| CCC(=O)CC(N)=O + methanol (CO) -> CCC(O)(CC(N)=O)OC | -45 |
| CCC(=O)CC(N)=O + water (O) -> CCC(O)(O)CC(N)=O | -30 |
| CCC(=O)CC(N)=O + water (O) -> CCC(=O)CC(=O)O + ammonia (N) | 15 |
| CCC(=O)CC(N)=O + hydrogen cyanide (C#N) -> CCC(O)(C#N)CC(N)=O | -53 |
| CCC(=O)CC(N)=O + methylamine (CN) -> CCC(CC(N)=O)=NC + water (O) | 2 |
| CN(C)C(=O)CC(N)=O + methane (C) -> CC(=O)N(C)C + acetamide (CC(N)=O) | 18 |
| CN(C)C(=O)CC(N)=O + chlorine (ClCl) -> CN(CCl)C(=O)CC(N)=O + hydrogen chloride (Cl) | -128 |
| CN(C)C(=O)CC(N)=O + chlorine (ClCl) -> CN(C)C(=O)C(Cl)C(N)=O + hydrogen chloride (Cl) | -97 |
| CN(C)C(=O)CC(N)=O + water (O) -> CN(C)C(=O)CC(=O)O + ammonia (N) | 8 |
| CN(C)C(=O)CC(N)=O + water (O) -> dimethylamine (CNC) + NC(=O)CC(=O)O | 32 |
| CN(C)C(=O)CC(N)=O + methane (C) -> CCC(=O)N(C)C + formamide (NC=O) | 43 |
| COC(=O)CC(=O)S + methane (C) -> CCC(=O)S + methyl formate (COC=O) | 24 |
| COC(=O)CC(=O)S + methane (C) -> CC(=O)S + methyl acetate (COC(C)=O) | -5 |
| COC(=O)CC(=O)S + chlorine (ClCl) -> O=C(S)CC(=O)OCCl + hydrogen chloride (Cl) | -113 |
| COC(=O)CC(=O)S + chlorine (ClCl) -> COC(=O)C(Cl)C(=O)S + hydrogen chloride (Cl) | -95 |
| COC(=O)CC(=O)S + water (O) -> methanol (CO) + O=C(O)CC(=O)S | 24 |
| CP(C)C(=O)CC(=O)O + methane (C) -> propionic acid (CCC(=O)O) + CP(C)C=O | 30 |
| CP(C)C(=O)CC(=O)O + methanol (CO) -> COC(O)(CC(=O)O)P(C)C | -42 |
| CP(C)C(=O)CC(=O)O + methanol (CO) -> COC(=O)CC(=O)P(C)C + water (O) | -22 |
| CP(C)C(=O)CC(=O)O + water (O) -> CP(C)C(O)(O)CC(=O)O | -28 |
| CP(C)C(=O)CC(=O)O + chlorine (ClCl) -> CP(C)C(=O)C(Cl)C(=O)O + hydrogen chloride (Cl) | -95 |
| CP(C)C(=O)CC(=O)O + methylamine (CN) -> CN=C(CC(=O)O)P(C)C + water (O) | -13 |
| CP(C)C(=O)CC(=O)O + hydrogen cyanide (C#N) -> CP(C)C(O)(C#N)CC(=O)O | -59 |
| CP(C)C(=O)CC(=O)O + hydroxylamine (NO) -> CP(C)C(CC(=O)O)=NO + water (O) | -54 |
| CS(=O)C(=O)CC(=O)O + methane (C) -> acetic acid (CC(=O)O) + CC(=O)S(C)=O | 4 |
| CS(=O)C(=O)CC(=O)O + chlorine (ClCl) -> O=C(O)CC(=O)S(=O)CCl + hydrogen chloride (Cl) | -96 |
| CS(=O)C(=O)CC(=O)O + chlorine (ClCl) -> CS(=O)C(=O)C(Cl)C(=O)O + hydrogen chloride (Cl) | -89 |
| CS(=O)C(=O)CC(=O)O + methane (C) -> CCC(=O)S(C)=O + formic acid (O=CO) | 33 |
| CS(=O)C(=O)CC(=O)O + methanol (CO) -> COC(=O)CC(=O)S(C)=O + water (O) | -21 |
| CS(=O)C(=O)CC(=O)O -> CC(=O)S(C)=O + carbon dioxide (O=C=O) | -34 |
| CS(=O)C(=O)CC=O + methane (C) -> CC(=O)S(C)=O + acetaldehyde (CC=O) | 4 |
| CS(=O)C(=O)CC=O + methanol (CO) -> COC(O)CC(=O)S(C)=O | -71 |
| CS(=O)C(=O)CC=O + hydrogen cyanide (C#N) -> CS(=O)C(=O)CC(O)C#N | -57 |
| CS(=O)C(=O)CC=O + chlorine (ClCl) -> CS(=O)C(=O)C(Cl)C=O + hydrogen chloride (Cl) | -98 |
| CS(=O)C(=O)CC=O + methylamine (CN) -> CN=CCC(=O)S(C)=O + water (O) | -24 |
| CS(=O)C(=O)CC=O + water (O) -> CS(=O)C(=O)CC(O)O | -49 |
| CS(=O)C(=O)CC=O + hydroxylamine (NO) -> CS(=O)C(=O)CC=NO + water (O) | -54 |
| CS(=O)C(=O)CC=O + hydrogen peroxide (OO) -> CS(=O)C(=O)CC(=O)O + water (O) | -371 |